Calculated bond dissociation enthalpies of CSc1ccc(C(C)C)[nH]1 (gas phase, 298.15 K, some bonds left out, machine-learned potential, ±2 kJ/mol)

bond  radicals formed                bond dissociation enthalpy (kJ/mol)
C-H   CSc1[c]cc(C(C)C)[nH]1 + [H]    500.2
C-H   CSc1c[c]c(C(C)C)[nH]1 + [H]    496.7
C-C   CSc1cc[c][nH]1 + C[CH]C        453.1
C-H   [CH2]C(C)c1ccc(SC)[nH]1 + [H]  424.6
C-H   [CH2]Sc1ccc(C(C)C)[nH]1 + [H]  396.6
C-S   C[S] + CC(C)c1cc[c][nH]1       394.8
N-H   CSC1=CC=C(C(C)C)[N]1 + [H]     355.3
C-H   CSc1ccc([C](C)C)[nH]1 + [H]    351.0
C-S   [CH3] + CC(C)c1ccc([S])[nH]1   237.0